# Isomers (calculated, isolated molecules, 298.15 K, from a machine-learned potential, ±0.4 kcal/mol)

## C5H8N2O2S

isomer: enthalpy above the lowest of these (kcal/mol)
CC(=O)NC(=S)N[C@@H]1CO1: 23.7
CSCOC(=O)[C@@H](N)C#N: 22.7
CS(=O)(=O)c1cc[nH]c1N: 19.4
CS[C@@H](NCC#N)C(=O)O: 17.0
NC(=O)[C@@H]1CC(=O)N(S)C1: 0.0

## C10H15N5O3S

O=C(OCN[C@@H]1CC[C@@H]2CCO[C@H]2N1)c1nnns1: 7.4
O=C(OCN[C@@H]1CC[C@H]2CCO[C@@H]2N1)c1nnns1: 5.3
O=C(OCN[C@@H]1CC[C@@H]2CCO[C@@H]2N1)c1nnns1: 1.2
O=C(OCN[C@@H]1CC[C@H]2CCO[C@H]2N1)c1nnns1: 0.0